**Enthalpies of isomers (computed, gas phase, 298.15 K, ±0.011 eV)**

C18H18:

{"isomer": "C(=C\\[C@@H]1C[C@@H]1c1ccccc1)/Cc1ccccc1", "delta_h_relative_to_the_lowest_isomer_listed_ev": 0.000}
{"isomer": "C(=C/[C@@H]1C[C@H]1c1ccccc1)/Cc1ccccc1", "delta_h_relative_to_the_lowest_isomer_listed_ev": 0.011}
{"isomer": "C(=C\\[C@@H]1C[C@H]1c1ccccc1)/Cc1ccccc1", "delta_h_relative_to_the_lowest_isomer_listed_ev": 0.037}
{"isomer": "C(=C/[C@@H]1C[C@@H]1c1ccccc1)/Cc1ccccc1", "delta_h_relative_to_the_lowest_isomer_listed_ev": 0.050}

C8H14N2O2:

{"isomer": "CC(=O)NC/C=C\\CNC(C)=O", "delta_h_relative_to_the_lowest_isomer_listed_ev": 0.000}
{"isomer": "CC(=O)NC/C=C/CNC(C)=O", "delta_h_relative_to_the_lowest_isomer_listed_ev": 0.117}

C6H11F2NO:

{"isomer": "CN(/C=C/C(F)F)CCO", "delta_h_relative_to_the_lowest_isomer_listed_ev": 0.000}
{"isomer": "CN(/C=C\\C(F)F)CCO", "delta_h_relative_to_the_lowest_isomer_listed_ev": 0.211}

C15H16F2N4O2S:

{"isomer": "O=Cc1cccc([C@@H](O)[C@@]2(Sc3nnn[nH]3)CC[C@@H](C(F)F)C2)c1", "delta_h_relative_to_the_lowest_isomer_listed_ev": 0.000}
{"isomer": "O=Cc1cccc([C@@H](O)[C@]2(Sc3nnn[nH]3)CC[C@H](C(F)F)C2)c1", "delta_h_relative_to_the_lowest_isomer_listed_ev": 0.001}
{"isomer": "O=Cc1cccc([C@@H](O)[C@@]2(Sc3nnn[nH]3)CC[C@H](C(F)F)C2)c1", "delta_h_relative_to_the_lowest_isomer_listed_ev": 0.004}
{"isomer": "O=Cc1cccc([C@@H](O)[C@]2(Sc3nnn[nH]3)CC[C@@H](C(F)F)C2)c1", "delta_h_relative_to_the_lowest_isomer_listed_ev": 0.061}